Molecules in contact (computed, gas phase, best geometry found, against the relaxed molecules far apart, from a machine-learned potential, ±0.1 kcal/mol)

{"pair": "CC#CC(C)C with C", "interaction_energy_kcal_per_mol": -1.4}
{"pair": "CC=O with OO", "interaction_energy_kcal_per_mol": -7.9}
{"pair": "N#CCC[SiH3] with OC=O", "interaction_energy_kcal_per_mol": -9.0}
{"pair": "Cl[C@@H]1CCCO1 with CO", "interaction_energy_kcal_per_mol": -6.0}
{"pair": "O=c1cccc[nH]1 with c1ccc2[nH]ccc2c1", "interaction_energy_kcal_per_mol": -11.7}
{"pair": "CC(=S)C(N)=O with Clc1ccccc1", "interaction_energy_kcal_per_mol": -5.4}
{"pair": "CC(C)CC=N with O=c1cccc[nH]1", "interaction_energy_kcal_per_mol": -11.8}
{"pair": "C=NC(=O)CN with c1ccsc1", "interaction_energy_kcal_per_mol": -6.5}